Enthalpies of isomers, calculated (gas phase, 298.15 K)

C17H22N2O (±0.3 kcal/mol):

| isomer | ΔH relative to the lowest isomer listed (kcal/mol) |
| --- | --- |
| O=C(Nc1cccc2c1NCC2)[C@@H]1C[C@H]2CCCC[C@H]21 | 0.0 |
| O=C(Nc1cccc2c1NCC2)[C@@H]1C[C@@H]2CCCC[C@@H]21 | 0.5 |
| O=C(Nc1cccc2c1NCC2)[C@@H]1C[C@@H]2CCCC[C@H]21 | 5.0 |
| O=C(Nc1cccc2c1NCC2)[C@@H]1C[C@H]2CCCC[C@@H]21 | 5.9 |

C16H25N3OS (±0.3 kcal/mol):

| isomer | ΔH relative to the lowest isomer listed (kcal/mol) |
| --- | --- |
| C1C[C@@H]2CC[C@H]3C[C@@H](COc4nnsn4)CCC[C@@H]3[C@H]2C1 | 0.0 |
| C1C[C@@H]2CC[C@@H]3C[C@@H](COc4nnsn4)CCC[C@@H]3[C@H]2C1 | 2.9 |
| C1C[C@@H]2CC[C@@H]3C[C@H](COc4nnsn4)CCC[C@@H]3[C@H]2C1 | 4.4 |
| C1C[C@@H](COc2nnsn2)C[C@@H]2CC[C@@H]3CCC[C@@H]3[C@@H]2C1 | 5.7 |

C14H26N2O2S (±0.3 kcal/mol):

| isomer | ΔH relative to the lowest isomer listed (kcal/mol) |
| --- | --- |
| CS[C@@]1(C(=O)O)CN[C@@H](N(C)CC2CCCCC2)C1 | 0.0 |
| CS[C@@]1(C(=O)O)CN[C@H](N(C)CC2CCCCC2)C1 | 0.7 |

C14H13F (±0.7 kcal/mol):

| isomer | ΔH relative to the lowest isomer listed (kcal/mol) |
| --- | --- |
| CCc1ccc(-c2ccc(F)cc2)cc1 | 0.0 |
| FCC(c1ccccc1)c1ccccc1 | 6.4 |
| CC#CC1=CCC[C@@H]1c1ccc(F)cc1 | 48.3 |
| C#CC/C(=C\c1ccc(F)cc1)C1CC1 | 77.3 |

C7H15NOS (±0.2 kcal/mol):

| isomer | ΔH relative to the lowest isomer listed (kcal/mol) |
| --- | --- |
| C[S@@](=O)[C@@H]1N[C@H]1C(C)(C)C | 0.0 |
| C[S@@](=O)[C@H]1N[C@@H]1C(C)(C)C | 0.9 |
| C[S@@](=O)[C@H]1N[C@H]1C(C)(C)C | 6.2 |
| C[S@@](=O)[C@@H]1N[C@@H]1C(C)(C)C | 7.1 |

C14H19N3O3S (±0.3 kcal/mol):

| isomer | ΔH relative to the lowest isomer listed (kcal/mol) |
| --- | --- |
| COC(=O)[C@@H](NC(=O)c1cnccn1)[C@H](C)[C@H]1CCSC1 | 0.0 |
| COC(=O)[C@@H](NC(=O)c1cnccn1)[C@@H](C)[C@@H]1CCSC1 | 1.3 |
| COC(=O)[C@@H](NC(=O)c1cnccn1)[C@@H](C)[C@H]1CCSC1 | 1.5 |
| COC(=O)[C@@H](NC(=O)c1cnccn1)[C@H](C)[C@@H]1CCSC1 | 2.2 |

C10H14N2S (±0.6 kcal/mol):

| isomer | ΔH relative to the lowest isomer listed (kcal/mol) |
| --- | --- |
| C=Cc1cc(C(C)C)nc(SC)n1 | 0.0 |
| CSc1cc(CN)nc(C2CC2)c1 | 13.7 |

C9H8ClN3O (±0.6 kcal/mol):

| isomer | ΔH relative to the lowest isomer listed (kcal/mol) |
| --- | --- |
| CC(=O)Nc1cccc2[nH]c(Cl)nc12 | 0.0 |
| CC(=O)Nc1ccc2nc(Cl)[nH]c2c1 | 2.6 |
| CCc1cc(Cl)c(/C=N/O)c(C#N)n1 | 67.3 |